# Conformers of Cc1ccccc1COc1cc(C(F)F)cc(N(C)CNO)c1, computed (gas phase, atoms numbered as in the SMILES, hydrogens last, ±0.004 eV)

| conformer | shape | ΔE (eV) |
| --- | --- | --- |
| 1 | C6-C7-C8-O9 114°; C7-C8-O9-C10 174°; C8-O9-C10-C11 -175°; C11-C12-C13-F14 28°; C16-C17-N18-C19 -7° | 0.000 |
| 2 | C6-C7-C8-O9 -131°; C7-C8-O9-C10 70°; C8-O9-C10-C11 178°; C11-C12-C13-F14 67°; C16-C17-N18-C19 -14° | 0.017 |
| 3 | C6-C7-C8-O9 109°; C7-C8-O9-C10 175°; C8-O9-C10-C11 4°; C11-C12-C13-F14 -158°; C16-C17-N18-C19 -2° | 0.068 |
| 4 | C6-C7-C8-O9 -129°; C7-C8-O9-C10 65°; C8-O9-C10-C11 14°; C11-C12-C13-F14 -34°; C16-C17-N18-C19 -1° | 0.073 |
| 5 | C6-C7-C8-O9 113°; C7-C8-O9-C10 172°; C8-O9-C10-C11 -175°; C11-C12-C13-F14 -148°; C16-C17-N18-C19 -179° | 0.082 |